Enthalpies of isomers of C4H8FNO (calculated, isolated molecules, 298.15 K, ±1.4 kJ/mol)

isomer,enthalpy above the lowest of these (kJ/mol)
O[C@@H]1CCN(F)C1,262.5
OCCC/N=C\F,117.0
NC/C=C\[C@@H](O)F,112.2
CN(C)CC(=O)F,73.1
CC(=O)NCCF,18.4
C[C@@H](CF)C(N)=O,0.0